## Reaction thermochemistry, calculated (isolated molecules, 298.15 K, ±0.03 eV)

reaction: type, ΔH (eV), ΔG (eV), log10 K
- CSc1ccncc1Br + OO → CS(=O)c1ccncc1Br + O: oxidation of the sulfur atom with hydrogen peroxide, -2.227, -2.149, 36.3
- CSc1ccncc1Br + O[N+](=O)[O-] → CSc1cc([N+](=O)[O-])ncc1Br + O: nitration of the aromatic ring with nitric acid, -1.179, -1.122, 19.0
- CSc1ccncc1Br + Cl → CSc1ccncc1Cl + Br: exchange of bromine for chlorine, 0.048, 0.047, -0.8
- CSc1ccncc1Br + ClCl → CSc1cc(Cl)ncc1Br + Cl: chlorination of the aromatic ring, -1.297, -1.276, 21.6
- CSc1ccncc1C#N + O[N+](=O)[O-] → CSc1ccnc([N+](=O)[O-])c1C#N + O: nitration of the aromatic ring with nitric acid, -1.047, -0.978, 16.5
- CSc1ccncc1C#N + ClCl → N#Cc1cnccc1SCCl + Cl: chlorination of a saturated carbon, -1.128, -1.090, 18.4
- CSc1ccncc1C#N + OO → CS(=O)c1ccncc1C#N + O: oxidation of the sulfur atom with hydrogen peroxide, -2.155, -2.082, 35.2
- CSc1ccncc1C#N + ClCl → CSc1c(Cl)cncc1C#N + Cl: chlorination of the aromatic ring, -1.107, -1.090, 18.4
- CSc1ccncc1C(=O)O + CO → COC(=O)c1cnccc1SC + O: esterification with methanol, -0.358, -0.282, 4.8
- CSc1ccncc1C(=O)O + ClCl → O=C(O)c1cnccc1SCCl + Cl: chlorination of a saturated carbon, -1.190, -1.158, 19.6
- CSc1ccncc1C(=O)O + OO → CS(=O)c1ccncc1C(=O)O + O: oxidation of the sulfur atom with hydrogen peroxide, -2.350, -2.267, 38.3
- CSc1ccncc1C(=O)O + C → CSc1ccncc1C + O=CO: exchange of groups with methane, 0.227, 0.113, -1.9
- CSc1ccncc1C(C)(C)C + O[N+](=O)[O-] → CSc1cc([N+](=O)[O-])ncc1C(C)(C)C + O: nitration of the aromatic ring with nitric acid, -1.364, -1.294, 21.9
- CSc1ccncc1C(C)(C)C + OO → CS(=O)c1ccncc1C(C)(C)C + O: oxidation of the sulfur atom with hydrogen peroxide, -2.193, -2.110, 35.7
- CSc1ccncc1C(C)(C)C + C → CC + CSc1ccncc1C(C)C: exchange of groups with methane, 0.010, -0.058, 1.0
- CSc1ccncc1C(C)(C)C + ClCl → CSc1c(Cl)cncc1C(C)(C)C + Cl: chlorination of the aromatic ring, -1.190, -1.150, 19.4
- CSc1ccncc1C(C)=O + ClCl → CSc1c(Cl)cncc1C(C)=O + Cl: chlorination of the aromatic ring, -1.166, -1.172, 19.8
- CSc1ccncc1C(C)=O + CO → COC(C)(O)c1cnccc1SC: addition of methanol to the carbonyl group, -0.390, 0.206, -3.5
- CSc1ccncc1C(C)=O + ClCl → CSc1cc(Cl)ncc1C(C)=O + Cl: chlorination of the aromatic ring, -1.321, -1.300, 22.0
- CSc1ccncc1C(C)=O + O → CSc1ccncc1C(C)(O)O: hydration of the carbonyl group, -0.292, 0.234, -4.0
- CSc1ccncc1C(C)C + C → CC + CCc1cnccc1SC: exchange of groups with methane, 0.052, 0.004, -0.1
- CSc1ccncc1C(C)C + ClCl → CSc1ccncc1C(C)CCl + Cl: chlorination of a saturated carbon, -1.222, -1.209, 20.4
- CSc1ccncc1C(C)C + O[N+](=O)[O-] → CSc1cc([N+](=O)[O-])ncc1C(C)C + O: nitration of the aromatic ring with nitric acid, -1.375, -1.311, 22.2
- CSc1ccncc1C(C)C + ClCl → CSc1c(Cl)cncc1C(C)C + Cl: chlorination of the aromatic ring, -1.163, -1.154, 19.5
- CSc1ccncc1C(N)=O + O[N+](=O)[O-] → CSc1cc([N+](=O)[O-])ncc1C(N)=O + O: nitration of the aromatic ring with nitric acid, -1.255, -1.198, 20.3
- CSc1ccncc1C(N)=O + OO → CS(=O)c1ccncc1C(N)=O + O: oxidation of the sulfur atom with hydrogen peroxide, -2.264, -2.187, 37.0
- CSc1ccncc1C(N)=O + O → CSc1ccncc1C(=O)O + N: hydrolysis of the C(=O)-N bond, 0.151, 0.153, -2.6
- CSc1ccncc1C(N)=O + O[N+](=O)[O-] → CSc1c(C(N)=O)cncc1[N+](=O)[O-] + O: nitration of the aromatic ring with nitric acid, -0.979, -0.924, 15.6
- CSc1ccncc1C1CC1 + [H][H] → CSc1ccncc1C(C)C: opening of the three-membered ring with hydrogen, -1.650, -1.286, 21.7
- CSc1ccncc1C1CC1 + OO → CS(=O)c1ccncc1C1CC1 + O: oxidation of the sulfur atom with hydrogen peroxide, -2.252, -2.170, 36.7
- CSc1ccncc1C1CC1 + O[N+](=O)[O-] → CSc1c(C2CC2)cncc1[N+](=O)[O-] + O: nitration of the aromatic ring with nitric acid, -1.086, -1.018, 17.2
- CSc1ccncc1C1CC1 + [H][H] → CCCc1cnccc1SC: opening of the three-membered ring with hydrogen, -1.619, -1.289, 21.8